Enthalpies of homolysis of CN(C)C1CC(C2CC2)OC1=O, computed (isolated molecules, 298.15 K, ±0.02 eV)

bond,radicals formed,enthalpy of homolysis (eV)
C-N,C[N]C + O=C1[CH]CC(C2CC2)O1,3.175
C-N,methyl radical ([CH3]) + C[N]C1CC(C2CC2)OC1=O,3.330
C-H,CN(C)[C]1CC(C2CC2)OC1=O + hydrogen atom ([H]),3.485
C-H,[CH2]N(C)C1CC(C2CC2)OC1=O + hydrogen atom ([H]),4.045
C-H,CN(C)C1C[C](C2CC2)OC1=O + hydrogen atom ([H]),4.105
C-C,CN(C)C1C[CH]OC1=O + [CH]1CC1,4.280
C-H,CN(C)C1[CH]C(C2CC2)OC1=O + hydrogen atom ([H]),4.296
C-H,CN(C)C1CC([C]2CC2)OC1=O + hydrogen atom ([H]),4.670
C-H,CN(C)C1CC(C2[CH]C2)OC1=O + hydrogen atom ([H]),4.739